## Conformers (computed, isolated molecules, atoms numbered as in the SMILES, hydrogens last, ±0.1 kcal/mol)

### C#CCCC(=S)c1ccc(C(F)(F)F)cc1

conformer: shape, ΔE (kcal/mol)
1: C2-C3-C4-C5 65°; C3-C4-C5-S6 64°; C4-C5-C7-C8 -152°; C9-C10-C11-F12 -22°, 0.00
2: C2-C3-C4-C5 -176°; C3-C4-C5-S6 -107°; C4-C5-C7-C8 -164°; C9-C10-C11-F12 -16°, 0.12
3: C2-C3-C4-C5 -176°; C3-C4-C5-S6 -90°; C4-C5-C7-C8 171°; C9-C10-C11-F12 19°, 0.13
4: C2-C3-C4-C5 -58°; C3-C4-C5-S6 118°; C4-C5-C7-C8 150°; C9-C10-C11-F12 70°, 0.39
5: C2-C3-C4-C5 -58°; C3-C4-C5-S6 119°; C4-C5-C7-C8 -31°; C9-C10-C11-F12 -42°, 0.41

### C#CCCC(=S)c1ccccc1

1: C2-C3-C4-C5 -176°; C3-C4-C5-S6 -103°; C4-C5-C7-C8 -171°, 0.00
2: C2-C3-C4-C5 -176°; C3-C4-C5-S6 -95°; C4-C5-C7-C8 -2°, 0.01
3: C2-C3-C4-C5 -65°; C3-C4-C5-S6 -64°; C4-C5-C7-C8 -27°, 0.28
4: C2-C3-C4-C5 59°; C3-C4-C5-S6 -117°; C4-C5-C7-C8 27°, 0.56
5: C2-C3-C4-C5 -63°; C3-C4-C5-S6 -78°; C4-C5-C7-C8 30°, 0.85

### C#CCCC(=S)c1ccncc1

1: C2-C3-C4-C5 65°; C3-C4-C5-S6 63°; C4-C5-C7-C8 -151°, 0.00
2: C2-C3-C4-C5 -176°; C3-C4-C5-S6 -96°; C4-C5-C7-C8 -1°, 0.04
3: C2-C3-C4-C5 59°; C3-C4-C5-S6 -118°; C4-C5-C7-C8 -149°, 0.26
4: C2-C3-C4-C5 -64°; C3-C4-C5-S6 -86°; C4-C5-C7-C8 32°, 0.43

### C=C(C)C(=S)CC(C)(C)C

1: C1-C2-C4-S5 -168°; C2-C4-C6-C7 92°; C4-C6-C7-C8 -175°, 0.00
2: C1-C2-C4-S5 39°; C2-C4-C6-C7 81°; C4-C6-C7-C8 -71°, 1.86